## Effects of one substituent, calculated (isolated molecules, 298.15 K, ±3 kJ/mol)

### Bond dissociation enthalpy

substituent: molecule; product; bond dissociation enthalpy (kJ/mol)
H: CCc1cccc(C(=O)NC)c1; CCc1[c]c(C(=O)NC)ccc1 + [H]; 463
acetyl: CCc1cccc(C(=O)NCC(C)=O)c1; CCc1[c]c(C(=O)NCC(C)=O)ccc1 + [H]; 465
phenyl: CCc1cccc(C(=O)NCc2ccccc2)c1; CCc1[c]c(C(=O)NCc2ccccc2)ccc1 + [H]; 463
mercapto: CCc1cccc(C(=O)NCS)c1; CCc1[c]c(C(=O)NCS)ccc1 + [H]; 464
fluoro: CCc1cccc(C(=O)NCF)c1; CCc1[c]c(C(=O)NCF)ccc1 + [H]; 460
carbamoyl: CCc1cccc(C(=O)NCC(N)=O)c1; CCc1[c]c(C(=O)NCC(N)=O)ccc1 + [H]; 463
methyl: CCNC(=O)c1cccc(CC)c1; CCNC(=O)c1[c]c(CC)ccc1 + [H]; 463
bromo: CCc1cccc(C(=O)NCBr)c1; CCc1[c]c(C(=O)NCBr)ccc1 + [H]; 480
vinyl: C=CCNC(=O)c1cccc(CC)c1; C=CCNC(=O)c1[c]c(CC)ccc1 + [H]; 463
aminomethyl: CCc1cccc(C(=O)NCCN)c1; CCc1[c]c(C(=O)NCCN)ccc1 + [H]; 463
ethyl: CCCNC(=O)c1cccc(CC)c1; CCCNC(=O)c1[c]c(CC)ccc1 + [H]; 463
carboxy: CCc1cccc(C(=O)NCC(=O)O)c1; CCc1[c]c(C(=O)NCC(=O)O)ccc1 + [H]; 464
methylsulfonyl: CCc1cccc(C(=O)NCS(C)(=O)=O)c1; CCc1[c]c(C(=O)NCS(C)(=O)=O)ccc1 + [H]; 464
dimethylamino: CCc1cccc(C(=O)NCN(C)C)c1; CCc1[c]c(C(=O)NCN(C)C)ccc1 + [H]; 462
methoxycarbonyl: CCc1cccc(C(=O)NCC(=O)OC)c1; CCc1[c]c(C(=O)NCC(=O)OC)ccc1 + [H]; 465
isopropyl: CCc1cccc(C(=O)NCC(C)C)c1; CCc1[c]c(C(=O)NCC(C)C)ccc1 + [H]; 462
cyclopropyl: CCc1cccc(C(=O)NCC2CC2)c1; CCc1[c]c(C(=O)NCC2CC2)ccc1 + [H]; 463
ethynyl: C#CCNC(=O)c1cccc(CC)c1; C#CCNC(=O)c1[c]c(CC)ccc1 + [H]; 464
methylthio: CCc1cccc(C(=O)NCSC)c1; CCc1[c]c(C(=O)NCSC)ccc1 + [H]; 463
methoxy: CCc1cccc(C(=O)NCOC)c1; CCc1[c]c(C(=O)NCOC)ccc1 + [H]; 462

### Deprotonation enthalpy

substituent: molecule; product; deprotonation enthalpy (kJ/mol)
ethynyl: C#Cc1cccc(S(=O)(=O)NCC(=O)OC)c1; C#Cc1cccc(S(=O)(=O)N[CH-]C(=O)OC)c1; 1464
bromo: COC(=O)CNS(=O)(=O)c1cccc(Br)c1; COC(=O)[CH-]NS(=O)(=O)c1cccc(Br)c1; 1461
amino: COC(=O)CNS(=O)(=O)c1cccc(N)c1; COC(=O)[CH-]NS(=O)(=O)c1cccc(N)c1; 1483
methylthio: COC(=O)CNS(=O)(=O)c1cccc(SC)c1; COC(=O)[CH-]NS(=O)(=O)c1cccc(SC)c1; 1454
mercapto: COC(=O)CNS(=O)(=O)c1cccc(S)c1; COC(=O)[CH-]NS(=O)(=O)c1cccc(S)c1; 1450
isopropyl: COC(=O)CNS(=O)(=O)c1cccc(C(C)C)c1; COC(=O)[CH-]NS(=O)(=O)c1cccc(C(C)C)c1; 1469
fluoro: COC(=O)CNS(=O)(=O)c1cccc(F)c1; COC(=O)[CH-]NS(=O)(=O)c1cccc(F)c1; 1463
dimethylamino: COC(=O)CNS(=O)(=O)c1cccc(N(C)C)c1; COC(=O)[CH-]NS(=O)(=O)c1cccc(N(C)C)c1; 1470
ethyl: CCc1cccc(S(=O)(=O)NCC(=O)OC)c1; CCc1cccc(S(=O)(=O)N[CH-]C(=O)OC)c1; 1470
formyl: COC(=O)CNS(=O)(=O)c1cccc(C=O)c1; COC(=O)[CH-]NS(=O)(=O)c1cccc(C=O)c1; 1449
aminomethyl: COC(=O)CNS(=O)(=O)c1cccc(CN)c1; COC(=O)[CH-]NS(=O)(=O)c1cccc(CN)c1; 1469
H: COC(=O)CNS(=O)(=O)c1ccccc1; COC(=O)[CH-]NS(=O)(=O)c1ccccc1; 1473
cyclopropyl: COC(=O)CNS(=O)(=O)c1cccc(C2CC2)c1; COC(=O)[CH-]NS(=O)(=O)c1cccc(C2CC2)c1; 1458
nitro: COC(=O)CNS(=O)(=O)c1cccc([N+](=O)[O-])c1; COC(=O)[CH-]NS(=O)(=O)c1cccc([N+](=O)[O-])c1; 1440
acetyl: COC(=O)CNS(=O)(=O)c1cccc(C(C)=O)c1; COC(=O)[CH-]NS(=O)(=O)c1cccc(C(C)=O)c1; 1442
vinyl: C=Cc1cccc(S(=O)(=O)NCC(=O)OC)c1; C=Cc1cccc(S(=O)(=O)N[CH-]C(=O)OC)c1; 1470
hydroxymethyl: COC(=O)CNS(=O)(=O)c1cccc(CO)c1; COC(=O)[CH-]NS(=O)(=O)c1cccc(CO)c1; 1437
carbamoyl: COC(=O)CNS(=O)(=O)c1cccc(C(N)=O)c1; COC(=O)[CH-]NS(=O)(=O)c1cccc(C(N)=O)c1; 1422
cyano: COC(=O)CNS(=O)(=O)c1cccc(C#N)c1; COC(=O)[CH-]NS(=O)(=O)c1cccc(C#N)c1; 1445
methoxy: COC(=O)CNS(=O)(=O)c1cccc(OC)c1; COC(=O)[CH-]NS(=O)(=O)c1cccc(OC)c1; 1463

### Oxime formation with NO

substituent: molecule; product; reaction enthalpy (kJ/mol)
benzyl: O=C(CCc1ccccc1)CO[N+](=O)[O-]; O=[N+]([O-])OCC(CCc1ccccc1)=NO + O; -48
nitro: O=C(CO[N+](=O)[O-])C[N+](=O)[O-]; O=[N+]([O-])CC(CO[N+](=O)[O-])=NO + O; -57
methoxy: COCC(=O)CO[N+](=O)[O-]; COCC(CO[N+](=O)[O-])=NO + O; -45
ethynyl: C#CCC(=O)CO[N+](=O)[O-]; C#CCC(CO[N+](=O)[O-])=NO + O; -44
hydroxy: O=C(CO)CO[N+](=O)[O-]; O=[N+]([O-])OCC(CO)=NO + O; -39
methylsulfonyl: CS(=O)(=O)CC(=O)CO[N+](=O)[O-]; CS(=O)(=O)CC(CO[N+](=O)[O-])=NO + O; -52
cyano: N#CCC(=O)CO[N+](=O)[O-]; N#CCC(CO[N+](=O)[O-])=NO + O; -50
H: CC(=O)CO[N+](=O)[O-]; CC(CO[N+](=O)[O-])=NO + O; -47